Reaction enthalpies from bond strengths (computed, gas phase, 298.15 K, bond dissociation enthalpies in kJ/mol, from a machine-learned potential, ±2 kJ/mol)

NCc1ccc2cccc(C=O)c2c1 + chloromethane (CCl) -> methane (C) + NC(Cl)c1ccc2cccc(C=O)c2c1
Broken: H-C in NCc1ccc2cccc(C=O)c2c1 330.0, C-Cl in chloromethane (CCl) 349.7
Formed: H-C in methane (C) 438.0, C-Cl in NC(Cl)c1ccc2cccc(C=O)c2c1 281.7
ΔH = 679.7 - 719.7 = -40.0 kJ/mol

NCc1cncc([N+](=O)[O-])c1 + water (O) -> NCc1cncc(O)c1 + O=[NH+][O-]
Broken: C-N in NCc1cncc([N+](=O)[O-])c1 300.8, O-H in water (O) 496.4
Formed: C-O in NCc1cncc(O)c1 464.2, N-H in O=[NH+][O-] 294.5
ΔH = 797.2 - 758.7 = 38.5 kJ/mol

Cc1coc(S)n1 + ammonia (N) -> Nc1coc(S)n1 + methane (C)
Broken: C-C in Cc1coc(S)n1 468.6, N-H in ammonia (N) 448.6
Formed: C-N in Nc1coc(S)n1 461.4, C-H in methane (C) 438.0
ΔH = 917.2 - 899.4 = 17.8 kJ/mol

C#CC(O)C(=O)OCOC + methane (C) -> ethane (CC) + C#CC(O)C(=O)OCO
Broken: C-O in C#CC(O)C(=O)OCOC 348.5, C-H in methane (C) 438.0
Formed: C-C in ethane (CC) 376.5, O-H in C#CC(O)C(=O)OCO 449.8
ΔH = 786.5 - 826.3 = -39.8 kJ/mol